Computed conformers (isolated molecules, atoms numbered as in the SMILES, hydrogens last, from a machine-learned potential, ±0.1 kcal/mol):

Cl[C@H]1CCC=C1c1cccs1

conformer: shape | relative energy (kcal/mol)
1: C5-C6-C7-C8 171° | 0.00
2: C5-C6-C7-C8 8° | 1.26
3: C5-C6-C7-C8 28° | 2.73

ClCC1=CCC[C@H]1[C@H]1CO1

1: Cl1-C2-C3-C4 115°; C6-C7-C8-C9 -146° | 0.00
2: Cl1-C2-C3-C4 120°; C6-C7-C8-C9 -23° | 0.04
3: Cl1-C2-C3-C4 3°; C6-C7-C8-C9 86° | 0.62
4: Cl1-C2-C3-C4 -108°; C6-C7-C8-C9 -143° | 0.78
5: Cl1-C2-C3-C4 -110°; C6-C7-C8-C9 -148° | 0.87